**Bond dissociation enthalpies of C=CC=[N+]=[N-], calculated (gas phase, 298.15 K, machine-learned potential, ±0.4 kcal/mol)**

bond	radicals formed	bond dissociation enthalpy (kcal/mol)
C-H	[CH]=CC=[N+]=[N-] + hydrogen atom ([H])	112.4
C-C	vinyl radical ([CH]=C) + [CH]=[N+]=[N-]	102.2
C-H	C=C[C]=[N+]=[N-] + hydrogen atom ([H])	93.8
C-H	C=[C]C=[N+]=[N-] + hydrogen atom ([H])	91.2